Distorted molecules: calculated positions (Å) and forces (kJ/mol/Å, ±0.9); atoms in the order of the SMILES, hydrogens last

COc1ccc(-c2cccc(/C=C\F)c2)cc1

Energy above the relaxed shape: 314.1 kJ/mol

atom x y z Fx Fy Fz
C1 2.342 -3.923 2.658 308.0 -326.2 -63.8
O2 1.054 -3.983 2.177 -29.5 79.4 -41.2
C3 0.738 -2.944 1.391 -423.9 292.0 -108.7
C4 -0.696 -2.875 0.919 516.3 -315.9 203.6
C5 -1.004 -1.830 0.151 -485.3 -40.8 -18.7
C6 -0.238 -0.734 -0.009 -214.3 276.8 -432.0
C7 -0.763 0.468 -0.930 -11.3 -142.1 248.3
C8 -1.737 0.352 -1.963 289.9 -963.0 363.6
C9 -2.152 1.321 -2.626 -259.4 655.7 -448.2
C10 -1.732 2.648 -2.331 41.8 -35.1 62.6
C11 -0.829 2.872 -1.282 -96.1 -159.3 -7.3
C12 -0.469 4.244 -1.022 12.1 -59.5 75.7
C13 0.415 4.659 -0.128 102.2 33.5 67.1
F14 1.210 3.862 0.652 -72.0 5.3 -68.3
C15 -0.421 1.716 -0.483 -230.4 103.6 -485.8
C16 1.036 -0.787 0.386 46.1 638.3 -207.8
C17 1.452 -1.709 1.162 447.0 -798.2 464.3
H18 2.574 -3.151 3.395 -22.7 25.3 -40.1
H19 3.127 -3.983 1.742 -152.3 60.8 204.8
H20 2.483 -4.938 3.169 -6.0 143.3 -46.0
H21 -1.222 -3.814 1.124 -45.4 74.8 -30.3
H22 -2.095 -1.847 -0.118 113.5 44.9 -29.5
H23 -2.030 -0.771 -2.264 55.4 254.5 67.3
H24 -2.783 1.148 -3.495 -11.1 23.0 23.9
H25 -2.123 3.485 -2.894 10.2 -3.4 -6.8
H26 -1.063 4.974 -1.531 12.3 47.4 -16.2
H27 0.676 5.677 0.072 -15.3 38.1 -6.5
H28 0.237 1.819 0.241 268.6 60.0 333.9
H29 1.649 0.132 0.223 -25.6 -96.0 0.2
H30 2.516 -1.805 1.545 -122.6 82.9 -57.7

C#C/C(C)=C/[SiH3]

Energy above the relaxed shape: 107.4 kJ/mol

atom x y z Fx Fy Fz
C1 0.412 -2.656 -1.660 168.4 -1105.5 -740.0
C2 0.221 -1.761 -1.004 -249.4 951.8 682.5
C3 -0.097 -0.525 -0.192 291.6 -56.7 -385.0
C4 -1.209 -0.584 0.712 91.8 111.5 246.0
C5 0.699 0.552 -0.486 -50.1 23.8 113.1
Si6 0.585 2.167 0.513 15.6 -15.6 -98.4
H7 0.484 -3.660 -2.276 -1.9 288.3 164.4
H8 -2.130 -0.869 0.310 -138.5 7.6 -82.8
H9 -1.205 0.316 1.365 -63.6 -31.8 -69.0
H10 -0.965 -1.348 1.404 7.8 -106.5 85.6
H11 1.493 0.510 -1.241 -37.4 -43.5 31.5
H12 1.573 3.163 -0.038 -32.5 -37.6 23.4
H13 -0.776 2.698 0.348 -8.7 18.3 10.0
H14 0.837 1.953 1.940 6.7 -4.2 18.8

C#CCCP(=O)(OC)OC

Energy above the relaxed shape: 31.4 kJ/mol

atom x y z Fx Fy Fz
C1 -3.904 2.304 0.114 327.0 -189.0 -117.0
C2 -2.891 1.709 -0.276 -301.8 180.9 102.5
C3 -1.727 1.002 -0.731 95.2 67.4 -130.9
C4 -0.858 0.555 0.414 35.6 54.9 65.0
P5 0.622 -0.246 -0.106 138.6 29.2 -182.8
O6 1.443 0.466 -1.116 -76.8 -20.7 67.9
O7 1.443 -0.622 1.162 133.0 48.1 138.6
C8 2.554 0.272 1.614 -173.4 -183.3 57.6
O9 0.091 -1.648 -0.564 -13.4 -80.6 -43.0
C10 0.966 -2.577 -1.242 56.3 -31.8 49.0
H11 -4.716 2.819 0.498 -89.2 52.8 33.8
H12 -1.124 1.648 -1.448 -66.3 -68.7 88.4
H13 -2.030 0.142 -1.303 -18.1 -38.9 -29.9
H14 -0.536 1.429 0.988 0.7 0.4 -1.0
H15 -1.379 -0.081 1.113 -25.5 -27.0 11.0
H16 3.117 0.554 0.785 95.2 33.6 -126.9
H17 2.102 1.117 2.070 -22.1 73.4 48.1
H18 3.108 -0.319 2.342 -3.6 14.0 -17.9
H19 0.357 -3.386 -1.637 -14.4 15.0 15.7
H20 1.715 -3.015 -0.533 -67.2 50.9 -47.3
H21 1.492 -2.106 -2.073 -9.6 19.1 19.2

CS(=O)(=O)/C=N\C(=O)CB(O)O

Energy above the relaxed shape: 786.2 kJ/mol

atom x y z Fx Fy Fz
C1 -1.086 0.006 -2.493 1171.0 1110.0 133.8
S2 0.337 -0.810 -1.800 -131.8 -206.1 -649.5
O3 -0.237 -1.261 -0.615 22.9 -142.3 353.9
O4 0.819 -1.682 -2.908 -25.2 138.8 260.4
C5 1.684 0.368 -1.445 -450.4 -1146.4 -1274.7
N6 1.645 0.954 -0.545 -271.2 1231.8 2179.9
C7 0.631 1.021 0.584 -572.3 408.4 -106.1
O8 -0.504 1.863 0.475 664.3 -439.7 -27.0
C9 0.823 0.284 1.900 351.0 211.4 -332.5
B10 -0.347 -0.269 2.554 -771.0 -564.9 11.0
O11 -1.708 0.034 2.242 181.4 442.7 -188.6
O12 -0.393 -1.553 3.151 584.7 368.9 -122.3
H13 -1.404 0.912 -1.914 41.3 -108.6 58.8
H14 -1.837 -0.359 -2.785 -958.7 -647.8 -389.0
H15 -0.631 0.740 -3.405 -103.9 -227.2 164.5
H16 2.317 0.570 -2.117 476.3 43.7 -560.4
H17 1.745 -0.199 1.688 41.7 -172.7 50.3
H18 1.163 0.956 2.633 58.6 183.6 88.0
H19 -1.753 0.939 1.594 42.5 -336.6 244.5
H20 -1.043 -2.090 3.440 -351.1 -146.8 104.7

CO[C@](O)(CCC#N)C(F)F

Energy above the relaxed shape: 349.6 kJ/mol

atom x y z Fx Fy Fz
C1 1.196 -1.458 -1.445 253.7 -127.4 510.7
O2 0.679 -1.012 -0.144 -108.0 85.6 -14.5
C3 -0.332 0.020 -0.228 169.0 -152.8 -506.1
O4 0.185 1.096 -1.085 184.7 52.7 298.0
C5 -0.801 0.482 1.097 -105.8 -558.1 0.6
C6 0.328 0.478 2.061 -193.1 322.7 420.3
C7 1.158 1.629 1.807 660.4 576.0 -425.1
N8 1.931 2.517 1.317 -530.0 -577.4 352.2
C9 -1.479 -0.533 -1.260 184.6 378.6 880.2
F10 -2.352 0.427 -1.076 -326.7 185.5 -24.5
F11 -1.950 -1.612 -0.810 -141.0 -379.6 22.0
H12 1.442 -0.659 -2.030 78.1 186.0 -142.8
H13 0.623 -2.162 -1.912 -198.1 -156.4 -111.1
H14 2.091 -2.040 -0.998 -92.9 100.3 -147.8
H15 0.949 1.530 -0.516 -209.7 -97.3 -174.8
H16 -1.413 1.265 0.890 -107.9 280.5 24.0
H17 -1.553 -0.367 1.406 127.0 137.5 -20.1
H18 0.829 -0.462 2.169 29.8 -20.1 0.0
H19 -0.120 0.904 3.162 88.0 -179.0 -239.5
H20 -1.172 -0.407 -2.143 237.9 -57.1 -701.7

CC(=O)O/C=C\[C@H](C=O)[N+](=O)[O-]

Energy above the relaxed shape: 188.6 kJ/mol

atom x y z Fx Fy Fz
C1 0.611 -0.601 -3.279 -147.6 169.3 -228.2
C2 -0.528 0.037 -2.531 321.7 -300.3 214.7
O3 -1.584 0.289 -2.946 -204.5 129.9 -23.0
O4 -0.136 -0.046 -1.125 -304.0 203.3 -93.4
C5 -1.163 0.564 -0.298 791.8 -312.3 451.2
C6 -0.842 0.588 1.056 -170.1 29.3 -317.3
C7 0.387 0.022 1.660 75.5 45.9 -109.1
C8 0.064 -1.136 2.502 169.8 -749.0 -427.5
O9 0.298 -2.387 2.003 -121.8 648.7 285.1
N10 1.031 1.041 2.535 -369.6 -67.5 49.3
O11 2.136 1.379 2.363 301.0 91.1 -36.9
O12 0.235 1.426 3.384 37.0 68.5 86.8
H13 0.284 -0.531 -4.353 51.7 -36.7 90.6
H14 1.464 0.025 -3.179 91.7 17.1 23.9
H15 0.791 -1.608 -3.007 12.2 -75.2 49.7
H16 -1.989 0.817 -0.732 -449.5 157.0 -232.8
H17 -1.621 0.991 1.660 -16.2 17.9 70.9
H18 1.121 -0.205 0.908 11.6 -43.1 -28.3
H19 -0.423 -0.987 3.406 -80.5 6.3 174.5